Heats of reaction (calculated, gas phase, 298.15 K, ±0.9 kcal/mol):

| reaction | type | reaction enthalpy (kcal/mol) | ΔG (kcal/mol) | log10 K |
| --- | --- | --- | --- | --- |
| CC(=O)OCNC(=O)c1ccccc1 + O ⇌ CC(=O)O + O=C(NCO)c1ccccc1 | hydrolysis of the C(=O)-O bond | 2.4 | 0.7 | -0.5 |
| CC(=O)OCNC(=O)c1ccccc1 + O[N+](=O)[O-] ⇌ CC(=O)OCNC(=O)c1ccc([N+](=O)[O-])cc1 + O | nitration of the aromatic ring with nitric acid | -29.3 | -27.8 | 20.4 |
| CC(=O)OCNC(=O)c1ccccc1 + O[N+](=O)[O-] ⇌ CC(=O)OCNC(=O)c1cccc([N+](=O)[O-])c1 + O | nitration of the aromatic ring with nitric acid | -29.6 | -27.9 | 20.5 |
| CC(=O)OCNC(=O)c1ccccc1 + C ⇌ CC(=O)OCNC=O + Cc1ccccc1 | exchange of groups with methane | 8.9 | 5.5 | -4.0 |